Conformers, computed (gas phase, atoms numbered as in the SMILES, hydrogens last, ±0.1 kcal/mol):

Cc1ccc(N[C@@H]2[C@@H](N[C@H]3CC[C@H]3O)CCNC[C@@H]2Cl)cc1

conformer: shape, relative energy (kcal/mol)
- 1: C4-C5-N6-C7 -30°; C5-N6-C7-C8 -125°; C7-C8-N9-C10 67°; C8-N9-C10-C11 107°; C12-C13-O14-H38 79°; hydrogen bond O14-H···N9 2.12 Å, 0.00
- 2: C4-C5-N6-C7 -131°; C5-N6-C7-C8 -158°; C7-C8-N9-C10 -97°; C8-N9-C10-C11 -173°; C12-C13-O14-H38 -69°, 0.87
- 3: C4-C5-N6-C7 -13°; C5-N6-C7-C8 -145°; C7-C8-N9-C10 -170°; C8-N9-C10-C11 56°; C12-C13-O14-H38 111°; hydrogen bond O14-H···N9 2.09 Å, 1.01
- 4: C4-C5-N6-C7 41°; C5-N6-C7-C8 -176°; C7-C8-N9-C10 64°; C8-N9-C10-C11 158°; C12-C13-O14-H38 149°, 1.59
- 5: C4-C5-N6-C7 39°; C5-N6-C7-C8 -165°; C7-C8-N9-C10 -144°; C8-N9-C10-C11 67°; C12-C13-O14-H38 -75°, 3.08

Cc1ccc(N[C@@H]2[C@H](Cl)CNCC[C@@H]2N[C@H]2CC[C@@H]2O)cc1

- 1: C4-C5-N6-C7 17°; C5-N6-C7-C8 -163°; C13-C14-N15-C16 156°; C14-N15-C16-C17 -164°; C18-C19-O20-H46 -177°, 0.00
- 2: C4-C5-N6-C7 -133°; C5-N6-C7-C8 -140°; C13-C14-N15-C16 167°; C14-N15-C16-C17 -161°; C18-C19-O20-H46 -49°, 0.56
- 3: C4-C5-N6-C7 -157°; C5-N6-C7-C8 -154°; C13-C14-N15-C16 64°; C14-N15-C16-C17 170°; C18-C19-O20-H46 72°; hydrogen bond N6-H···N11 2.18 Å, 0.65
- 4: C4-C5-N6-C7 -41°; C5-N6-C7-C8 -133°; C13-C14-N15-C16 162°; C14-N15-C16-C17 -157°; C18-C19-O20-H46 -47°, 0.97
- 5: C4-C5-N6-C7 141°; C5-N6-C7-C8 -124°; C13-C14-N15-C16 151°; C14-N15-C16-C17 -171°; C18-C19-O20-H46 67°, 4.81

COC(=O)[C@@H]1SN[C@@H]2CC[C@@H](C(=O)O)N(C#CNC(C)=O)[C@@H]21

- 1: C1-O2-C3-O4 3°; O2-C3-C5-S6 163°; C10-C11-C12-O13 -27°; C11-C12-O14-H34 -6°; C17-N18-C19-C20 -175°; hydrogen bond N7-H···O21 2.14 Å; hydrogen bond O14-H···N15 2.07 Å, 0.00
- 2: C1-O2-C3-O4 -5°; O2-C3-C5-S6 -19°; C10-C11-C12-O13 -21°; C11-C12-O14-H34 177°; C17-N18-C19-C20 -179°; hydrogen bond N7-H···O21 2.07 Å, 1.65
- 3: C1-O2-C3-O4 0°; O2-C3-C5-S6 -108°; C10-C11-C12-O13 -108°; C11-C12-O14-H34 157°; C17-N18-C19-C20 180°; hydrogen bond N7-H···O4 2.28 Å; hydrogen bond O14-H···O21 2.24 Å, 1.89
- 4: C1-O2-C3-O4 0°; O2-C3-C5-S6 -2°; C10-C11-C12-O13 118°; C11-C12-O14-H34 -179°; C17-N18-C19-C20 6°, 2.40
- 5: C1-O2-C3-O4 2°; O2-C3-C5-S6 -111°; C10-C11-C12-O13 -94°; C11-C12-O14-H34 -176°; C17-N18-C19-C20 1°, 2.71

COC(=O)[C@@H]1SN[C@H]2CC[C@@H](C(=O)O)N(C#CNC(C)=O)[C@H]21

- 1: C1-O2-C3-O4 -3°; O2-C3-C5-S6 -73°; C10-C11-C12-O13 -4°; C11-C12-O14-H34 -180°; C17-N18-C19-C20 -177°; hydrogen bond N7-H···O21 2.09 Å, 0.00
- 2: C1-O2-C3-O4 -3°; O2-C3-C5-S6 -72°; C10-C11-C12-O13 -3°; C11-C12-O14-H34 180°; C17-N18-C19-C20 0°, 0.61
- 3: C1-O2-C3-O4 -3°; O2-C3-C5-S6 -73°; C10-C11-C12-O13 142°; C11-C12-O14-H34 -177°; C17-N18-C19-C20 1°, 1.81
- 4: C1-O2-C3-O4 2°; O2-C3-C5-S6 91°; C10-C11-C12-O13 82°; C11-C12-O14-H34 176°; C17-N18-C19-C20 2°, 2.44
- 5: C1-O2-C3-O4 -3°; O2-C3-C5-S6 -73°; C10-C11-C12-O13 -88°; C11-C12-O14-H34 10°; C17-N18-C19-C20 0°; hydrogen bond O14-H···N15 2.15 Å, 3.15